Computed enthalpies of isomers (gas phase, 298.15 K):

**C10H10ClNO2 (±1 kJ/mol)**

| isomer | enthalpy above the lowest of these (kJ/mol) |
| --- | --- |
| O=C(COc1ccccc1)/N=C/CCl | 0 |
| O=C(COc1ccccc1)/N=C\CCl | 5 |

**C4H4N2O (±0.7 kJ/mol)**

| isomer | enthalpy above the lowest of these (kJ/mol) |
| --- | --- |
| N#C/C=C/C(N)=O | 0 |
| N#C/C=C\C(N)=O | 5 |

**C11H18N2O (±3 kJ/mol)**

| isomer | enthalpy above the lowest of these (kJ/mol) |
| --- | --- |
| CC(C)(C)[C@@](N)(O)Cc1ccncc1 | 0 |
| C=C[C@@H]1CN[C@H]2NCCC[C@]2(C=O)C1 | 110 |

**C16H19N3OSi (±4 kJ/mol)**

| isomer | enthalpy above the lowest of these (kJ/mol) |
| --- | --- |
| COc1nc2ncc3cc([Si](C)(C)C)ccc3c2nc1C | 0 |
| C[Si](C)(C)/C(=N\c1ccnc(C(N)=O)c1)c1ccccc1 | 25 |